Computed positions (pm) and forces (nN, ±0.014), distorted molecules. Atoms in the order of the SMILES, hydrogens last

# C#CC1=C[C@@H]1Cc1ccccc1

Energy above the relaxed shape: 59 zJ

Positions:
C1 -98.6 -278.2 -257.8
C2 -52.1 -273.0 -146.4
C3 1.7 -261.6 -18.1
C4 30.4 -312.4 98.4
C5 66.8 -168.0 81.0
C6 -12.8 -57.1 147.2
C7 -4.0 72.0 70.1
C8 74.2 177.8 115.9
C9 85.3 295.4 42.2
C10 17.9 308.5 -78.5
C11 -60.4 203.3 -125.2
C12 -71.2 86.2 -51.6
H13 -139.3 -284.1 -355.7
H14 29.1 -397.3 164.1
H15 158.9 -146.0 66.7
H16 -117.0 -89.1 155.3
H17 24.3 -41.3 248.7
H18 126.7 168.1 210.1
H19 146.4 376.6 79.4
H20 26.2 399.8 -135.9
H21 -113.3 212.9 -219.1
H22 -131.7 4.5 -88.9

Forces:
C1 0.020 0.009 0.030
C2 -0.046 0.001 -0.056
C3 -0.046 -0.165 0.063
C4 -0.093 -0.052 -0.117
C5 -9.483 -2.033 1.582
C6 -0.219 -0.031 -0.003
C7 0.028 -0.027 0.033
C8 -0.012 0.017 -0.033
C9 0.024 0.000 0.031
C10 -0.007 0.011 -0.021
C11 -0.023 0.033 -0.040
C12 0.002 -0.035 0.008
H13 0.004 -0.002 0.007
H14 -0.011 -0.010 0.011
H15 9.842 2.262 -1.566
H16 0.006 0.027 0.026
H17 0.007 0.008 0.018
H18 -0.004 -0.002 -0.001
H19 -0.012 -0.008 -0.007
H20 0.002 -0.008 0.011
H21 0.016 -0.004 0.020
H22 0.005 0.011 0.008

# CC(=O)[C@@H]1C=CCC[C@H]1[S@@](C)=O

Energy above the relaxed shape: 1165 zJ

Positions:
C1 -189.2 155.1 -224.7
C2 -69.2 138.8 -152.7
O3 40.6 158.8 -201.2
C4 -66.8 31.8 -27.3
C5 -117.4 124.2 81.8
C6 -61.0 114.6 210.8
C7 46.6 17.0 252.7
C8 35.1 -98.5 127.3
C9 50.6 -40.4 4.1
S10 62.6 -179.9 -103.6
C11 242.9 -206.8 -107.6
O12 -5.2 -283.9 -70.5
H13 -230.5 56.8 -262.6
H14 -174.0 224.6 -297.7
H15 -270.0 194.3 -148.0
H16 -160.9 -39.9 -31.1
H17 -209.9 189.3 77.5
H18 -96.8 188.5 287.0
H19 1.4 -17.9 341.2
H20 140.3 70.1 255.8
H21 -41.1 -159.7 148.9
H22 147.1 -143.6 174.8
H23 129.2 25.6 -9.6
H24 266.1 -219.7 10.6
H25 304.1 -93.9 -135.5
H26 256.3 -282.4 -162.3

Forces:
C1 -7.858 -0.924 4.063
C2 6.601 -8.635 1.544
O3 -0.204 2.038 0.502
C4 -11.682 5.209 -2.460
C5 1.620 -0.313 7.332
C6 -2.285 3.351 -3.248
C7 -4.777 0.263 -6.359
C8 12.802 2.568 15.497
C9 1.168 -0.834 -3.281
S10 15.536 24.551 -17.505
C11 -0.003 14.890 12.893
O12 -14.824 -24.321 10.514
H13 1.214 1.729 0.648
H14 0.085 2.783 -3.525
H15 1.949 -1.057 -2.672
H16 2.674 1.584 -1.315
H17 2.147 -1.342 -0.992
H18 0.319 -1.232 -1.073
H19 1.031 -1.596 2.251
H20 0.823 -0.752 0.623
H21 -4.293 -3.600 0.662
H22 -4.944 -0.045 -3.287
H23 3.410 1.332 -0.161
H24 0.217 -0.514 -4.402
H25 -3.323 -5.906 0.615
H26 2.598 -9.227 -6.871